Calculated acidities of CP(C)N1C=CNC=C1 (gas phase, 298.15 K, ±0.02 eV)

ion formed: atom, deprotonation enthalpy (eV)
CP(C)N1C=C[N-]C=C1: N, 15.573